Bond dissociation enthalpy by substituent, calculated (isolated molecules, 298.15 K, ±2 kJ/mol):

| substituent | molecule | product | bond dissociation enthalpy (kJ/mol) |
| --- | --- | --- | --- |
| hydroxy | CS(=O)(=O)CC(O)CN | CS(=O)(=O)CC(O)[CH]N + [H] | 389.4 |
| cyclobutyl | CS(=O)(=O)CC(CN)C1CCC1 | CS(=O)(=O)CC([CH]N)C1CCC1 + [H] | 382.8 |
| methylsulfonyl | CS(=O)(=O)CC(CN)S(C)(=O)=O | CS(=O)(=O)CC([CH]N)S(C)(=O)=O + [H] | 379.2 |
| methylthio | CSC(CN)CS(C)(=O)=O | CSC([CH]N)CS(C)(=O)=O + [H] | 382.0 |
| isopropenyl | C=C(C)C(CN)CS(C)(=O)=O | C=C(C)C([CH]N)CS(C)(=O)=O + [H] | 382.7 |

| substituent | molecule | product | bond dissociation enthalpy (kJ/mol) |
| --- | --- | --- | --- |
| 2-hydroxyethyl | C=CC(OC(=O)CCCO)c1ccc(Cl)cc1 | C=CC(O[C]=O)c1ccc(Cl)cc1 + [CH2]CCO | 400.3 |
| trifluoromethyl | C=CC(OC(=O)CC(F)(F)F)c1ccc(Cl)cc1 | C=CC(O[C]=O)c1ccc(Cl)cc1 + [CH2]C(F)(F)F | 386.0 |
| ethynyl | C#CCC(=O)OC(C=C)c1ccc(Cl)cc1 | C#C[CH2] + C=CC(O[C]=O)c1ccc(Cl)cc1 | 334.9 |
| bromo | C=CC(OC(=O)CBr)c1ccc(Cl)cc1 | C=CC(O[C]=O)c1ccc(Cl)cc1 + [CH2]Br | 373.9 |
| H | C=CC(OC(C)=O)c1ccc(Cl)cc1 | C=CC(O[C]=O)c1ccc(Cl)cc1 + [CH3] | 394.7 |

| substituent | molecule | product | bond dissociation enthalpy (kJ/mol) |
| --- | --- | --- | --- |
| formyl | O=Cc1cncc(Cl)c1 | O=Cc1[c]ncc(Cl)c1 + [H] | 453.3 |
| ethynyl | C#Cc1cncc(Cl)c1 | C#Cc1[c]ncc(Cl)c1 + [H] | 456.6 |
| hydroxy | Oc1cncc(Cl)c1 | Oc1[c]ncc(Cl)c1 + [H] | 447.5 |
| trifluoromethyl | FC(F)(F)c1cncc(Cl)c1 | FC(F)(F)c1[c]ncc(Cl)c1 + [H] | 455.9 |
| methoxycarbonyl | COC(=O)c1cncc(Cl)c1 | COC(=O)c1[c]ncc(Cl)c1 + [H] | 456.5 |